## Computed geometry (gas phase, Å, at the energy minimum)

30
C9H14N2O3S2
C -1.2783 0.8599 0.2863
H 0.7146 1.1911 -1.2032
H 3.0343 -1.4054 -2.6546
H 3.7513 -1.2713 -0.2892
H -5.2767 -1.7260 1.8292
H 4.6598 -0.1179 -1.2520
C 1.7589 0.4882 0.5427
H 1.3972 1.3103 1.1597
H 0.5869 -0.9840 -2.3480
C 3.6641 -0.3502 -0.8726
C 3.1706 0.7722 0.0344
O -2.4549 -1.7421 1.9704
C 2.6972 -0.5786 -2.0294
O -0.4950 -0.1092 -0.1511
C 1.2857 -0.8608 -1.5210
H 1.7568 -0.4179 1.1539
H 3.8453 0.9067 0.8799
S -2.2872 2.9315 0.8912
C -2.5784 0.5768 0.8282
N -0.9964 2.1435 0.2703
C -4.8397 -0.7387 1.6942
S -3.2520 -1.0537 1.0026
H 1.2734 -1.7864 -0.9407
N -3.2443 1.6421 1.2005
C 0.8198 0.2682 -0.6281
O -3.4169 -1.5940 -0.3112
H 2.6812 0.3116 -2.6652
H -4.7232 -0.2330 2.6470
H -5.4255 -0.1469 0.9985
H 3.1712 1.7138 -0.5226
SMILES: CS(=O)(=O)c1nsnc1OC1CCCCC1

34
C13H10F4N2O4S
O 2.4798 2.2822 -2.6091
N -4.8898 -0.5484 0.2446
H -4.5674 -3.7616 0.6226
H 5.3825 1.0042 -1.1293
H 0.6572 -0.8872 2.8706
C -1.0076 -0.2399 1.7818
C 2.6633 1.4982 -0.1954
C -3.2276 -1.9767 0.6065
C 0.7449 -0.6708 -1.6490
C 1.3436 0.4791 1.3493
H 5.2671 1.5866 -2.8128
H -6.5156 -1.9240 0.2190
O 4.0599 3.4579 -1.0807
F 0.6127 -1.6846 -0.7955
F 2.9126 0.9676 3.1221
C -1.6499 0.6689 0.8422
C -5.4549 -1.7859 0.3221
C 0.3072 -0.2619 2.0592
H -2.2399 -2.3904 0.7056
S 3.4483 2.2626 -1.5627
C 4.7267 1.1279 -1.9870
H 4.2780 0.1881 -2.2936
H -1.6630 -0.8950 2.3421
C 1.4951 0.8160 -0.0430
H -1.1324 1.5972 0.6200
H -5.3622 0.3208 0.0778
C -4.4443 -2.6966 0.5360
O 3.2825 1.6017 1.0248
O 0.5973 0.5317 -1.0341
N -2.8136 0.5375 0.3099
F 1.9427 -0.7976 -2.2187
C -3.5343 -0.6328 0.4331
F -0.1824 -0.7597 -2.5699
C 2.4834 0.9848 1.8914
SMILES: CS(=O)(=O)c1oc(F)c(/C=C\C=N/c2ccc[nH]2)c1OC(F)(F)F